Reaction enthalpies from bond strengths (computed, gas phase, 298.15 K, bond dissociation enthalpies in kcal/mol, ±0.5 kcal/mol):

CC(=O)c1ccns1 + water (O) -> Oc1ccns1 + acetaldehyde (CC=O): ΔH 19.9 kcal/mol
  broken: C-C in CC(=O)c1ccns1 101.2, O-H in water (O) 118.6
  formed: C-O in Oc1ccns1 110.8, C-H in acetaldehyde (CC=O) 89.1

CC(C)c1cc(=O)[nH]c(=O)[nH]1 + hydrogen sulfide (S) -> methanethiol (CS) + CCc1cc(=O)[nH]c(=O)[nH]1: ΔH 5.6 kcal/mol
  broken: C-C in CC(C)c1cc(=O)[nH]c(=O)[nH]1 76.5, S-H in hydrogen sulfide (S) 90.9
  formed: C-S in methanethiol (CS) 74.4, C-H in CCc1cc(=O)[nH]c(=O)[nH]1 87.4